Heats of reaction (computed, isolated molecules, 298.15 K, machine-learned potential, ±0.03 eV)

reaction: type | heat of reaction (eV)
NNc1cc([N+](=O)[O-])ccc1Cl + O (water) → NNc1ccccc1Cl + O[N+](=O)[O-] (nitric acid): reverse of the nitration of the aromatic ring with nitric acid | 1.319
NNc1cccc([N+](=O)[O-])c1Cl + O (water) → NNc1ccccc1Cl + O[N+](=O)[O-] (nitric acid): reverse of the nitration of the aromatic ring with nitric acid | 1.024
NNc1ccc(Cl)cc1Cl + Cl (hydrogen chloride) → NNc1ccccc1Cl + ClCl (chlorine): reverse of the chlorination of the aromatic ring | 1.231
NNc1cc(Cl)ccc1Cl + Cl (hydrogen chloride) → NNc1ccccc1Cl + ClCl (chlorine): reverse of the chlorination of the aromatic ring | 1.265
NNc1c(F)cccc1[N+](=O)[O-] + O (water) → NNc1ccccc1F + O[N+](=O)[O-] (nitric acid): reverse of the nitration of the aromatic ring with nitric acid | 1.137
NNc1cccc([N+](=O)[O-])c1F + O (water) → NNc1ccccc1F + O[N+](=O)[O-] (nitric acid): reverse of the nitration of the aromatic ring with nitric acid | 1.019
NNc1ccc(Cl)cc1F + Cl (hydrogen chloride) → NNc1ccccc1F + ClCl (chlorine): reverse of the chlorination of the aromatic ring | 1.230
NNc1c(F)cccc1Cl + Cl (hydrogen chloride) → NNc1ccccc1F + ClCl (chlorine): reverse of the chlorination of the aromatic ring | 1.168
NNc1ccccc1N + O=C(O)c1ccccc1 (benzoic acid) → NNc1ccccc1NC(=O)c1ccccc1 + O (water): reverse of the hydrolysis of the C(=O)-N bond | -0.050
NNc1ccc(Cl)cc1NC(=O)c1ccccc1 + Cl (hydrogen chloride) → NNc1ccccc1NC(=O)c1ccccc1 + ClCl (chlorine): reverse of the chlorination of the aromatic ring | 1.284
NNc1cccc([N+](=O)[O-])c1NC(=O)c1ccccc1 + O (water) → NNc1ccccc1NC(=O)c1ccccc1 + O[N+](=O)[O-] (nitric acid): reverse of the nitration of the aromatic ring with nitric acid | 1.332
NNc1ccccc1NC(=O)c1ccc([N+](=O)[O-])cc1 + O (water) → NNc1ccccc1NC(=O)c1ccccc1 + O[N+](=O)[O-] (nitric acid): reverse of the nitration of the aromatic ring with nitric acid | 1.300
NNc1ncccc1[N+](=O)[O-] + O (water) → NNc1ccccn1 + O[N+](=O)[O-] (nitric acid): reverse of the nitration of the aromatic ring with nitric acid | 1.319
NNc1cccc(Cl)n1 + Cl (hydrogen chloride) → NNc1ccccn1 + ClCl (chlorine): reverse of the chlorination of the aromatic ring | 1.350
NNc1cc(Cl)ccn1 + Cl (hydrogen chloride) → NNc1ccccn1 + ClCl (chlorine): reverse of the chlorination of the aromatic ring | 1.279
NNc1cccc([N+](=O)[O-])n1 + O (water) → NNc1ccccn1 + O[N+](=O)[O-] (nitric acid): reverse of the nitration of the aromatic ring with nitric acid | 1.292
NNc1cc(Cl)cnn1 + Cl (hydrogen chloride) → NNc1cccnn1 + ClCl (chlorine): reverse of the chlorination of the aromatic ring | 1.235
NNc1cc([N+](=O)[O-])cnn1 + O (water) → NNc1cccnn1 + O[N+](=O)[O-] (nitric acid): reverse of the nitration of the aromatic ring with nitric acid | 1.146
NNc1nnccc1[N+](=O)[O-] + O (water) → NNc1cccnn1 + O[N+](=O)[O-] (nitric acid): reverse of the nitration of the aromatic ring with nitric acid | 1.191
NNc1nnccc1Cl + Cl (hydrogen chloride) → NNc1cccnn1 + ClCl (chlorine): reverse of the chlorination of the aromatic ring | 1.265
NNc1ccc(Cl)o1 + Cl (hydrogen chloride) → NNc1ccco1 + ClCl (chlorine): reverse of the chlorination of the aromatic ring | 1.132
NNc1occc1[N+](=O)[O-] + O (water) → NNc1ccco1 + O[N+](=O)[O-] (nitric acid): reverse of the nitration of the aromatic ring with nitric acid | 1.418
NNc1ccc([N+](=O)[O-])o1 + O (water) → NNc1ccco1 + O[N+](=O)[O-] (nitric acid): reverse of the nitration of the aromatic ring with nitric acid | 1.177
NNc1cc(Cl)co1 + Cl (hydrogen chloride) → NNc1ccco1 + ClCl (chlorine): reverse of the chlorination of the aromatic ring | 1.145
NNc1cc([N+](=O)[O-])n[nH]1 + O (water) → NNc1ccn[nH]1 + O[N+](=O)[O-] (nitric acid): reverse of the nitration of the aromatic ring with nitric acid | 1.215
NNc1[nH]ncc1Cl + Cl (hydrogen chloride) → NNc1ccn[nH]1 + ClCl (chlorine): reverse of the chlorination of the aromatic ring | 1.171
NNc1cc(Cl)n[nH]1 + Cl (hydrogen chloride) → NNc1ccn[nH]1 + ClCl (chlorine): reverse of the chlorination of the aromatic ring | 1.233
NNc1[nH]ncc1[N+](=O)[O-] + O (water) → NNc1ccn[nH]1 + O[N+](=O)[O-] (nitric acid): reverse of the nitration of the aromatic ring with nitric acid | 1.503
NNc1ccnc(CC=O)n1 + [H][H] (hydrogen) → NNc1ccnc(CCO)n1: reverse of the loss of hydrogen from the alcohol | -0.892
NNc1cc([N+](=O)[O-])nc(CCO)n1 + O (water) → NNc1ccnc(CCO)n1 + O[N+](=O)[O-] (nitric acid): reverse of the nitration of the aromatic ring with nitric acid | 1.206
NNc1ccnc(CC(O)Cl)n1 + Cl (hydrogen chloride) → NNc1ccnc(CCO)n1 + ClCl (chlorine): reverse of the chlorination of a saturated carbon | 1.537
NNc1nc(CCO)ncc1[N+](=O)[O-] + O (water) → NNc1ccnc(CCO)n1 + O[N+](=O)[O-] (nitric acid): reverse of the nitration of the aromatic ring with nitric acid | 1.257